Vibrations of S/C=C\c1cccc(Cc2ccccc2)c1, C15H14S, computed (gas phase, harmonic)

Frequencies (harmonic, cm-1): 16, 26, 34, 51, 93, 163, 193, 207, 262, 301, 339, 351, 409, 414, 459, 470, 477, 546, 559, 621, 628, 665, 697, 704, 713, 724, 751, 778, 816, 836, 859, 903, 925, 928, 952, 954, 967, 987, 993, 997, 1005, 1017, 1019, 1050, 1097, 1109, 1170, 1172, 1184, 1195, 1199, 1229, 1230, 1258, 1294, 1335, 1346, 1354, 1364, 1401, 1467, 1482, 1491, 1518, 1533, 1622, 1633, 1649, 1652, 1655, 2693, 3038, 3082, 3154, 3169, 3172, 3173, 3180, 3182, 3184, 3187, 3196, 3200, 3208
Zero-point energy: 152.0 kcal/mol
Entropy at 298.15 K (vibrations below 60 cm^-1 counted as 60): 498.6 J/(mol K)
Rotational constants (GHz): 0.629, 0.400, 0.276